## Electron affinities of radicals, calculated (gas phase, 298.15 K, from a machine-learned potential, ±0.5 kcal/mol)

radical	anion	electron affinity (kcal/mol)
C1CC2CO[N]C2N1	C1CC2CO[N-]C2N1	16.4
C1CC2CONC2[N]1	C1CC2CONC2[N-]1	27.0